Geometry, calculated (isolated molecules, Å, at the energy minimum)

20
C6H9F2NO2
C -0.2054 0.4553 -0.4543
H 2.6032 0.3524 -0.6582
C 1.7849 1.5168 0.6792
H 0.6959 -0.1578 1.4195
F -2.4534 -0.3353 1.5702
F -2.7186 -2.1925 0.4416
H 2.1126 1.9065 1.6411
C 0.4614 -0.5498 -1.4094
H 1.6192 2.3748 0.0168
H -0.9957 -1.6667 1.2791
H -2.3267 -0.0710 -0.9698
C -1.4318 -0.5034 -0.5222
H -0.4132 1.3844 -0.9863
N -0.6488 -1.3444 -1.4193
H -0.2023 1.3577 1.4811
H -0.8938 -2.1498 -1.9711
O 2.8361 0.7043 0.2111
O 1.5288 -0.6294 -1.9643
C 0.4752 0.7584 0.8694
C -1.8276 -1.2106 0.7457

Structure: O=C1N[C@@H](C(F)F)[C@H]1CCO

31
C13H15NO2
C 3.1327 -0.0409 0.6720
H 1.2675 0.8180 -2.0187
H -4.6404 0.9769 -0.2737
H 5.4664 0.4692 -0.7254
H -2.9847 -0.8767 -2.7132
C -2.1562 0.7213 1.2759
C -4.6004 -0.0300 -0.6866
O 3.6630 0.1242 -1.6924
C 0.8460 0.4589 1.3388
C -2.5508 -0.6351 0.7112
C 2.7999 0.2156 -0.6555
O -2.5451 1.7811 0.8426
C 2.1528 0.0881 1.6504
C 4.9957 -0.2523 -1.3943
C -2.5318 -0.9345 -1.7330
H -3.2248 -1.0942 1.4399
H -1.6540 -1.2564 0.6795
N -1.3815 0.6277 2.4318
H 5.5202 -0.2638 -2.3431
H -1.5199 -1.3128 -1.6704
H 4.1315 -0.3350 0.9532
C 0.5343 0.7298 -0.0041
H 0.3403 0.4193 3.4350
H 2.4112 -0.1126 2.6824
C -3.1972 -0.5513 -0.6417
C -0.1134 0.5141 2.4494
C 1.4972 0.6066 -0.9845
H 5.0319 -1.2455 -0.9450
H -5.2579 -0.6603 -0.0841
H -4.9799 -0.0109 -1.7058
H -0.4525 1.0613 -0.2907

Structure: C=C(C)CC(=O)/N=C\c1ccc(OC)cc1

45
C16H24N2O2S
H -2.4677 -1.5078 3.1970
C 0.1569 -0.7992 0.0003
H -1.0455 -1.5863 -1.6213
O -2.9829 0.5794 1.6601
H -3.0351 -0.8799 -0.5086
C 2.5512 1.1884 -2.9663
C 2.3425 -0.3749 -1.0353
H -0.3982 0.8712 1.1869
C 3.2455 2.0873 -3.7621
H 2.7654 2.5382 -4.6181
H -3.6678 3.1109 1.7192
N -1.0059 -2.9470 0.0343
H -0.7822 -3.8807 -0.2720
S 5.3904 0.1956 -0.2047
C -2.4438 -2.8219 0.2390
H -0.9776 -0.5537 3.2241
H -1.0224 -2.0802 2.3417
C -0.3801 -1.9646 -0.8325
H -3.4091 3.3263 3.4570
H 0.4765 -2.4293 -1.3181
O 2.7882 -1.4333 -0.6047
C -0.9069 0.1377 0.5575
C -2.6036 1.5014 2.6647
C -2.9162 -1.3871 0.4508
H -1.6139 1.9227 2.4634
C -3.6409 2.5996 2.6794
C 4.5653 2.3910 -3.4476
C 5.1798 1.7818 -2.3645
C 4.4933 0.8629 -1.5652
H 0.7851 0.9323 -1.0809
C -1.6028 -1.1999 2.6085
H -3.9108 -1.4283 0.8962
H 5.1240 3.0892 -4.0545
H 6.2130 2.0030 -2.1331
H 4.5916 -0.8672 -0.0296
H -4.6269 2.1826 2.8746
C 3.1498 0.5780 -1.8600
H 1.5296 0.9324 -3.2155
H 0.7395 -1.2421 0.8090
H -1.3664 0.6848 -0.2732
H -3.0218 -3.2290 -0.6009
H -2.5624 1.0091 3.6401
H -2.6974 -3.4181 1.1174
C -2.0653 -0.4840 1.3484
N 1.0661 0.0090 -0.8012

Structure: CCO[C@@]1(C)CCNC[C@@H](NC(=O)c2ccccc2S)C1